# Reaction energies (calculated, gas phase, 298.15 K, ±2 kJ/mol)

reaction	type	heat of reaction (kJ/mol)	Gibbs energy of reaction (kJ/mol)	log10 K
[SiH3]C1C=CCC1 + Br → [SiH3]C1CCC(Br)C1	addition of hydrogen bromide to the C=C bond	-66.6	-22.1	3.9
[SiH3]C1C=CCC1 + O → OC1CCC([SiH3])C1	addition of water to the C=C bond	-34.7	10.7	-1.9
[SiH3]C1C=CCC1 + BrBr → [SiH3]C1CCC(Br)C1Br	addition of bromine to the C=C bond	-120.8	-73.6	12.9
[SiH3]C1C=CCC1 + Cl → [SiH3]C1CCCC1Cl	addition of hydrogen chloride to the C=C bond	-57.9	-14.0	2.5
[SiH3]C1C=CCC1 + ClCl → [SiH3]C1C=CCC1Cl + Cl	chlorination of a saturated carbon	-130.5	-128.2	22.5
[SiH3]C1C=CCC1 + O → OC1CCCC1[SiH3]	addition of water to the C=C bond	-35.2	10.0	-1.8
[SiH3]C1C=CCC1 + Cl → [SiH3]C1CCC(Cl)C1	addition of hydrogen chloride to the C=C bond	-58.7	-14.4	2.5
[SiH3]C1C=CCC1 + ClCl → [SiH3]C1(Cl)C=CCC1 + Cl	chlorination of a saturated carbon	-128.3	-125.8	22.0
COC(CO)CC(C)=O + CN → CN=C(C)CC(CO)OC + O	imine formation with methylamine	0.0	1.2	-0.2
COC(CO)CC(C)=O + C#N → COC(CO)CC(C)(O)C#N	addition of hydrogen cyanide to the carbonyl group	-49.2	-1.7	0.3
COC(CO)CC(C)=O + ClCl → COC(CO)CC(=O)CCl + Cl	chlorination of a saturated carbon	-103.9	-105.2	18.4
COC(CO)CC(C)=O + NO → COC(CO)CC(C)=NO + O	oxime formation	-45.3	-40.6	7.1
COC(CO)CC(C)=O + [H][H] → COC(CO)CC(C)O	hydrogenation of the C=O bond	-55.3	-16.1	2.8
COC(CO)CC(C)=O → COC(C=O)CC(C)=O + [H][H]	loss of hydrogen from the alcohol	81.9	39.8	-7.0
COC(CO)CC(C)=O → C=C(CC(C)=O)OC + O	loss of water	18.3	-30.6	5.4
COC(CO)CC(C)=O + C → CC(C)=O + COC(C)CO	exchange of groups with methane	7.9	-5.7	1.0